# Calculated bond lengths and angles (isolated molecules, atoms numbered as in the SMILES, hydrogens last)

## CO[C@H](C)S[C@@H]1[C@H](SC)CCC[C@H]1/C=N/c1cnc(C)c(Cl)c1

bond,length (Å)
C1-O2,1.417
O2-C3,1.396
C3-C4,1.509
C3-S5,1.846
S5-C6,1.824
C6-C7,1.530
C7-S8,1.828
S8-C9,1.803
C7-C10,1.529
C10-C11,1.523
C11-C12,1.523
C12-C13,1.534
C13-C14,1.504
C14=N15,1.274
N15-C16,1.408
C16:C17,1.394
C17:N18,1.331
N18:C19,1.338
C19-C20,1.496
C19:C21,1.398
C21-Cl22,1.730
C21:C23,1.384
C13-C6,1.533
C23:C16,1.392

angle,value (degrees)
C1-O2-C3,113.5
O2-C3-C4,107.9
O2-C3-S5,108.8
C4-C3-S5,111.6
C3-S5-C6,99.4
S5-C6-C7,111.5
S5-C6-C13,110.8
C7-C6-C13,111.7
C6-C7-S8,112.0
C6-C7-C10,110.0
S8-C7-C10,110.4
C7-S8-C9,100.2
C7-C10-C11,111.3
C10-C11-C12,110.7

## CO[C@H](C)c1cnnnc1F

bond,length (Å)
C1-O2,1.416
O2-C3,1.408
C3-C4,1.517
C3-C5,1.510
C5:C6,1.380
C6:N7,1.342
N7:N8,1.312
N8:N9,1.332
N9:C10,1.310
C10-F11,1.327
C10:C5,1.384

angle,value (degrees)
C1-O2-C3,112.8
O2-C3-C4,107.7
O2-C3-C5,111.0
C4-C3-C5,110.4
C3-C5-C6,124.0
C3-C5-C10,123.8
C6-C5-C10,112.2
C5-C6-N7,123.1
C6-N7-N8,119.8
N7-N8-N9,121.0
N8-N9-C10,118.8
N9-C10-F11,115.7
N9-C10-C5,125.1
F11-C10-C5,119.2

## CO[C@H](C)c1cnsn1

bond,length (Å)
C1-O2,1.414
O2-C3,1.414
C3-C4,1.515
C3-C5,1.506
C5:C6,1.422
C6:N7,1.321
N7:S8,1.628
S8:N9,1.630
N9:C5,1.322

angle,value (degrees)
C1-O2-C3,112.5
O2-C3-C4,107.2
O2-C3-C5,110.5
C4-C3-C5,111.2
C3-C5-C6,125.1
C3-C5-N9,121.7
C6-C5-N9,113.2
C5-C6-N7,114.0
C6-N7-S8,106.7
N7-S8-N9,99.1
S8-N9-C5,107.1

## CO[C@H](C)c1snnc1CO

bond,length (Å)
C1-O2,1.414
O2-C3,1.413
C3-C4,1.516
C3-C5,1.504
C5:S6,1.692
S6:N7,1.683
N7:N8,1.287
N8:C9,1.368
C9-C10,1.496
C10-O11,1.422
C9:C5,1.374

angle,value (degrees)
C1-O2-C3,112.8
O2-C3-C4,107.6
O2-C3-C5,111.2
C4-C3-C5,111.3
C3-C5-S6,123.9
C3-C5-C9,128.8
S6-C5-C9,107.3
C5-S6-N7,93.3
S6-N7-N8,111.3
N7-N8-C9,114.1
N8-C9-C10,119.3
N8-C9-C5,114.0
C10-C9-C5,126.7
C9-C10-O11,112.3

## CO[C@H]([C@H]1CCCCS1)[C@](C=O)(OC#N)c1nnn(C(F)(F)F)n1

bond,length (Å)
C1-O2,1.423
O2-C3,1.403
C3-C4,1.548
C4-C5,1.526
C5-C6,1.526
C6-C7,1.524
C7-C8,1.520
C8-S9,1.808
C3-C10,1.543
C10-C11,1.530
C11=O12,1.200
C10-O13,1.463
O13-C14,1.291
C14#N15,1.160
C10-C16,1.491
C16:N17,1.360
N17:N18,1.296
N18:N19,1.334
N19-C20,1.448
C20-F21,1.311
C20-F22,1.320
C20-F23,1.313
N19:N24,1.322
S9-C4,1.818
N24:C16,1.320

angle,value (degrees)
C1-O2-C3,113.1
O2-C3-C4,113.7
O2-C3-C10,105.3
C4-C3-C10,111.8
C3-C4-C5,113.4
C3-C4-S9,107.9
C5-C4-S9,111.2
C4-C5-C6,111.6
C5-C6-C7,113.1
C6-C7-C8,112.1
C7-C8-S9,112.6
C8-S9-C4,97.6
C3-C10-C11,111.5
C3-C10-O13,110.3

## CO[C@H]([C@@H]1CCCCS1)[C@](C=O)(OC#N)c1nnn(C(F)(F)F)n1

bond,length (Å)
C1-O2,1.420
O2-C3,1.404
C3-C4,1.537
C4-C5,1.526
C5-C6,1.526
C6-C7,1.525
C7-C8,1.521
C8-S9,1.809
C3-C10,1.543
C10-C11,1.539
C11=O12,1.200
C10-O13,1.441
O13-C14,1.297
C14#N15,1.159
C10-C16,1.494
C16:N17,1.357
N17:N18,1.300
N18:N19,1.330
N19-C20,1.446
C20-F21,1.319
C20-F22,1.318
C20-F23,1.311
N19:N24,1.323
S9-C4,1.819
N24:C16,1.320

angle,value (degrees)
C1-O2-C3,114.2
O2-C3-C4,115.4
O2-C3-C10,104.3
C4-C3-C10,112.4
C3-C4-C5,113.7
C3-C4-S9,109.4
C5-C4-S9,111.8
C4-C5-C6,111.7
C5-C6-C7,113.2
C6-C7-C8,112.3
C7-C8-S9,112.4
C8-S9-C4,96.3
C3-C10-C11,107.8
C3-C10-O13,103.8